Calculated enthalpies of homolysis of NCC1(N)COCO1 (isolated molecules, 298.15 K, machine-learned potential, ±0.5 kcal/mol)

| bond | radicals formed | enthalpy of homolysis (kcal/mol) |
| --- | --- | --- |
| N-H | [NH]C1(CN)COCO1 + [H] | 104.0 |
| N-H | [NH]CC1(N)COCO1 + [H] | 101.9 |
| C-H | NCC1(N)[CH]OCO1 + [H] | 95.6 |
| C-H | NCC1(N)CO[CH]O1 + [H] | 95.0 |
| C-H | N[CH]C1(N)COCO1 + [H] | 92.2 |
| C-N | NC[C]1COCO1 + [NH2] | 91.7 |
| C-N | [NH2] + [CH2]C1(N)COCO1 | 88.8 |
| C-C | [CH2]N + N[C]1COCO1 | 83.5 |